A relaxed molecule: computed positions (Å); atoms in no particular order

atom,x (Å),y (Å),z (Å)
C1,0.860,-1.139,0.147
C2,0.339,0.203,0.230
C3,-1.238,2.028,-0.114
N4,-2.346,-1.093,-1.529
H5,2.637,-0.720,1.210
H6,2.432,-2.466,0.634
O7,-0.583,2.846,0.448
C8,-1.698,-0.308,-0.978
C9,2.041,-1.461,0.693
H10,0.267,-1.884,-0.369
Cl11,-2.796,2.435,-0.826
H12,0.929,0.954,0.742
C13,-0.845,0.607,-0.286

Bonds of each atom but hydrogen, with their lengths:
C1: C2 1.442, C9 1.340, H10 1.083
C2: C1 1.442, H12 1.084, C13 1.353
C3: O7 1.189, Cl11 1.761, C13 1.484
N4: C8 1.157
O7: C3 1.189
C8: N4 1.157, C13 1.430
C9: C1 1.340, H5 1.082, H6 1.080
Cl11: C3 1.761
C13: C2 1.353, C3 1.484, C8 1.430

Double bonds: C1=C9, C2=C13, C3=O7
Triple bond: N4#C8

C2=C13 E: C1 and C3 on opposite sides

SMILES: C=C/C=C(\C#N)C(=O)Cl

Atoms in the order of the SMILES: C9, C1, C2, C13, C8, N4, C3, O7, Cl11